**Computed proton affinities (gas phase, 298.15 K, machine-learned potential, ±0.02 eV)**

CC(=O)OCCCS:

ion formed	atom	proton affinity (eV)
CC(=[OH+])OCCCS	O	8.734
CC(=O)OCCC[SH2+]	S	8.393
CC(=O)[OH+]CCCS	O	8.202

CC(=O)OCCC[N+](=O)[O-]:

ion formed	atom	proton affinity (eV)
CC(=[OH+])OCCC[N+](=O)[O-]	O	8.627
CC(=O)[OH+]CCC[N+](=O)[O-]	O	8.014

CC(=O)OCCC[Si](C)(C)C:

ion formed	atom	proton affinity (eV)
CC(=[OH+])OCCC[Si](C)(C)C	O	8.737
CC(=O)[OH+]CCC[Si](C)(C)C	O	7.972